**Bond strengths (computed, gas phase, 298.15 K, some bonds left out, ±0.6 kcal/mol)**

**Nc1cccc2cc(S)[nH]c12**

bond: radicals formed; bond dissociation enthalpy (kcal/mol)
S-H: Nc1cccc2cc([S])[nH]c12 + [H]; 71.9
N-H: [NH]c1cccc2cc(S)[nH]c12 + [H]; 84.5
N-H: Nc1cccc2c1[N]C(S)=C2 + [H]; 84.7
C-S: Nc1cccc2c[c][nH]c12 + [SH]; 94.6
C-H: Nc1c[c]cc2cc(S)[nH]c12 + [H]; 112.9
C-H: Nc1[c]ccc2cc(S)[nH]c12 + [H]; 113.5
C-H: Nc1cc[c]c2cc(S)[nH]c12 + [H]; 114.0
C-H: Nc1cccc2[c]c(S)[nH]c12 + [H]; 120.3

**O=C(O)c1cc2cccc(-c3ccccc3)c2[nH]1**

N-H: O=C(O)C1=Cc2cccc(-c3ccccc3)c2[N]1 + [H]; 96.8
C-O: O=[C]c1cc2cccc(-c3ccccc3)c2[nH]1 + [OH]; 110.1
O-H: [O]C(=O)c1cc2cccc(-c3ccccc3)c2[nH]1 + [H]; 111.3
C-H: O=C(O)c1cc2cccc(-c3c[c]ccc3)c2[nH]1 + [H]; 112.6
C-H: O=C(O)c1cc2cccc(-c3[c]cccc3)c2[nH]1 + [H]; 112.8
C-H: O=C(O)c1cc2cccc(-c3cc[c]cc3)c2[nH]1 + [H]; 113.0
C-H: O=C(O)c1cc2c[c]cc(-c3ccccc3)c2[nH]1 + [H]; 113.1
C-H: O=C(O)c1cc2cc[c]c(-c3ccccc3)c2[nH]1 + [H]; 113.2
C-H: O=C(O)c1cc2[c]ccc(-c3ccccc3)c2[nH]1 + [H]; 113.6
C-C: O=[C]O + [c]1cc2cccc(-c3ccccc3)c2[nH]1; 115.5
C-C: O=C(O)c1cc2ccc[c]c2[nH]1 + [c]1ccccc1; 119.9
C-H: O=C(O)c1[c]c2cccc(-c3ccccc3)c2[nH]1 + [H]; 120.7

**O=C(O)c1cc2cccc(C(=O)O)c2[nH]1**

N-H: O=C(O)C1=Cc2cccc(C(=O)O)c2[N]1 + [H]; 104.8
C-O: O=[C]c1cc2cccc(C(=O)O)c2[nH]1 + [OH]; 110.0
C-O: O=[C]c1cccc2cc(C(=O)O)[nH]c12 + [OH]; 110.4
O-H: [O]C(=O)c1cc2cccc(C(=O)O)c2[nH]1 + [H]; 111.3
C-C: O=C(O)c1cc2ccc[c]c2[nH]1 + O=[C]O; 111.5
O-H: [O]C(=O)c1cccc2cc(C(=O)O)[nH]c12 + [H]; 111.5
C-H: O=C(O)c1cc2[c]ccc(C(=O)O)c2[nH]1 + [H]; 113.3
C-H: O=C(O)c1cc2c[c]cc(C(=O)O)c2[nH]1 + [H]; 113.6
C-H: O=C(O)c1cc2cc[c]c(C(=O)O)c2[nH]1 + [H]; 114.2
C-C: O=[C]O + O=C(O)c1cccc2c[c][nH]c12; 114.5
C-H: O=C(O)c1[c]c2cccc(C(=O)O)c2[nH]1 + [H]; 121.0

**O=C(O)c1cc2cccc(CO)c2[nH]1**

C-O: [CH2]c1cccc2cc(C(=O)O)[nH]c12 + [OH]; 82.0
C-H: O=C(O)c1cc2cccc([CH]O)c2[nH]1 + [H]; 82.6
N-H: O=C(O)C1=Cc2cccc(CO)c2[N]1 + [H]; 97.5
C-C: O=C(O)c1cc2ccc[c]c2[nH]1 + [CH2]O; 102.6
O-H: [O]Cc1cccc2cc(C(=O)O)[nH]c12 + [H]; 105.6
C-O: O=[C]c1cc2cccc(CO)c2[nH]1 + [OH]; 109.9
O-H: [O]C(=O)c1cc2cccc(CO)c2[nH]1 + [H]; 111.2
C-H: O=C(O)c1cc2cc[c]c(CO)c2[nH]1 + [H]; 113.1
C-H: O=C(O)c1cc2c[c]cc(CO)c2[nH]1 + [H]; 113.2
C-H: O=C(O)c1cc2[c]ccc(CO)c2[nH]1 + [H]; 113.5
C-C: O=[C]O + OCc1cccc2c[c][nH]c12; 115.0
C-H: O=C(O)c1[c]c2cccc(CO)c2[nH]1 + [H]; 120.7